Electron affinities of radicals, calculated (isolated molecules, 298.15 K, ±0.5 kcal/mol):

radical: anion, electron affinity (kcal/mol)
[CH2]C(=O)CNCCN: [CH2-]C(=O)CNCCN, 48.3
CC(=O)[CH]NCCN: CC(=O)[CH-]NCCN, 31.5
CC(=O)C[N]CCN: CC(=O)C[N-]CCN, 32.5
CC(=O)CNCC[NH]: CC(=O)CNCC[NH-], 28.8
C[CH]C(=O)OCC(C)C: C[CH-]C(=O)OCC(C)C, 35.6
[CH2]C(=O)C(O)C(C)=O: [CH2-]C(=O)C(O)C(C)=O, 60.4
CC(=O)[C](O)C(C)=O: CC(=O)[C-](O)C(C)=O, 51.0
CC(=O)C([O])C(C)=O: CC(=O)C([O-])C(C)=O, 63.4
CC#CC(O)[S]: CC#CC(O)[S-], 58.5